# Conformers (calculated, gas phase, atoms numbered as in the SMILES, hydrogens last, machine-learned potential, ±0.1 kcal/mol)

## OCCc1cncc2ccc(C#CCOc3nnno3)cc12

| conformer | shape | energy above the lowest (kcal/mol) |
| --- | --- | --- |
| 1 | H23-O1-C2-C3 60°; O1-C2-C3-C4 -64°; C2-C3-C4-C5 99°; C13-C14-O15-C16 73°; C14-O15-C16-N17 5° | 0.00 |
| 2 | H23-O1-C2-C3 61°; O1-C2-C3-C4 -64°; C2-C3-C4-C5 99°; C13-C14-O15-C16 76°; C14-O15-C16-N17 5° | 0.21 |
| 3 | H23-O1-C2-C3 59°; O1-C2-C3-C4 -64°; C2-C3-C4-C5 99°; C13-C14-O15-C16 77°; C14-O15-C16-N17 5° | 0.54 |
| 4 | H23-O1-C2-C3 -70°; O1-C2-C3-C4 65°; C2-C3-C4-C5 92°; C13-C14-O15-C16 180°; C14-O15-C16-N17 0° | 0.94 |
| 5 | H23-O1-C2-C3 178°; O1-C2-C3-C4 177°; C2-C3-C4-C5 100°; C13-C14-O15-C16 -180°; C14-O15-C16-N17 0° | 1.22 |

## OCCc1cnccn1

| conformer | shape | energy above the lowest (kcal/mol) |
| --- | --- | --- |
| 1 | H10-O1-C2-C3 58°; O1-C2-C3-C4 -70°; C2-C3-C4-C5 -149°; hydrogen bond O1-H···N9 2.06 Å | 0.00 |
| 2 | H10-O1-C2-C3 71°; O1-C2-C3-C4 -65°; C2-C3-C4-C5 97° | 1.83 |

## OCCc1cnno1

| conformer | shape | energy above the lowest (kcal/mol) |
| --- | --- | --- |
| 1 | H9-O1-C2-C3 70°; O1-C2-C3-C4 -65°; C2-C3-C4-C5 102° | 0.00 |
| 2 | H9-O1-C2-C3 180°; O1-C2-C3-C4 180°; C2-C3-C4-C5 113° | 0.62 |
| 3 | H9-O1-C2-C3 69°; O1-C2-C3-C4 61°; C2-C3-C4-C5 -18° | 0.63 |
| 4 | H9-O1-C2-C3 72°; O1-C2-C3-C4 176°; C2-C3-C4-C5 113° | 1.18 |
| 5 | H9-O1-C2-C3 -177°; O1-C2-C3-C4 65°; C2-C3-C4-C5 88° | 1.87 |

## OCCc1cnoc1

| conformer | shape | energy above the lowest (kcal/mol) |
| --- | --- | --- |
| 1 | H9-O1-C2-C3 -62°; O1-C2-C3-C4 63°; C2-C3-C4-C5 80° | 0.00 |
| 2 | H9-O1-C2-C3 174°; O1-C2-C3-C4 -66°; C2-C3-C4-C5 63° | 0.24 |
| 3 | H9-O1-C2-C3 -178°; O1-C2-C3-C4 -177°; C2-C3-C4-C5 72° | 0.93 |
| 4 | H9-O1-C2-C3 72°; O1-C2-C3-C4 66°; C2-C3-C4-C5 -49° | 1.00 |
| 5 | H9-O1-C2-C3 -68°; O1-C2-C3-C4 -175°; C2-C3-C4-C5 74° | 1.27 |